# Reaction enthalpies from bond strengths (computed, gas phase, 298.15 K, bond dissociation enthalpies in kJ/mol, ±2 kJ/mol)

NC(=O)CC(=O)C=CCCc1ccccc1 + hydrogen chloride (Cl) -> NC(=O)CC(=O)C=CCCCl + benzene (c1ccccc1); broken C-C in NC(=O)CC(=O)C=CCCc1ccccc1 440, Cl-H in hydrogen chloride (Cl) 431; formed C-Cl in NC(=O)CC(=O)C=CCCCl 355, C-H in benzene (c1ccccc1) 471; ΔH 871 - 826 = 45 kJ/mol

C=Cc1cc([N+](=O)[O-])no1 + hydrogen fluoride (F) -> C=CF + O=[N+]([O-])c1ccon1; broken C-C in C=Cc1cc([N+](=O)[O-])no1 528, F-H in hydrogen fluoride (F) 570; formed C-F in C=CF 519, C-H in O=[N+]([O-])c1ccon1 502; ΔH 1098 - 1021 = 77 kJ/mol

FC(F)CC=S + hydrogen peroxide (OO) -> OC=S + OCC(F)F; broken C-C in FC(F)CC=S 356, O-O in hydrogen peroxide (OO) 210; formed C-O in OC=S 436, C-O in OCC(F)F 401; ΔH 566 - 837 = -271 kJ/mol